# Computed conformers (gas phase, atoms numbered as in the SMILES, hydrogens last, ±0.4 kJ/mol)

## C=C[C@@H](COC)O/C=C/OC(C)=O

conformer,shape,energy above the lowest (kJ/mol)
1,C1-C2-C3-C4 122°; C2-C3-C4-O5 -63°; C3-C4-O5-C6 -179°; C2-C3-O7-C8 69°; C3-O7-C8-C9 154°,0.00
2,C1-C2-C3-C4 112°; C2-C3-C4-O5 51°; C3-C4-O5-C6 177°; C2-C3-O7-C8 160°; C3-O7-C8-C9 -1°,1.08
3,C1-C2-C3-C4 120°; C2-C3-C4-O5 50°; C3-C4-O5-C6 86°; C2-C3-O7-C8 67°; C3-O7-C8-C9 156°,2.33
4,C1-C2-C3-C4 113°; C2-C3-C4-O5 53°; C3-C4-O5-C6 177°; C2-C3-O7-C8 167°; C3-O7-C8-C9 143°,4.10
5,C1-C2-C3-C4 118°; C2-C3-C4-O5 52°; C3-C4-O5-C6 -180°; C2-C3-O7-C8 -52°; C3-O7-C8-C9 151°,6.96

## C=C[C@@H](COC)O/C=C/c1ccc(C#N)cc1

conformer,shape,energy above the lowest (kJ/mol)
1,C1-C2-C3-C4 -110°; C2-C3-C4-O5 -165°; C3-C4-O5-C6 -175°; C2-C3-O7-C8 81°; C3-O7-C8-C9 -6°,0.00
2,C1-C2-C3-C4 102°; C2-C3-C4-O5 -69°; C3-C4-O5-C6 179°; C2-C3-O7-C8 74°; C3-O7-C8-C9 1°,1.43
3,C1-C2-C3-C4 118°; C2-C3-C4-O5 -170°; C3-C4-O5-C6 -176°; C2-C3-O7-C8 77°; C3-O7-C8-C9 -164°,3.18
4,C1-C2-C3-C4 119°; C2-C3-C4-O5 51°; C3-C4-O5-C6 177°; C2-C3-O7-C8 68°; C3-O7-C8-C9 177°,3.37
5,C1-C2-C3-C4 -110°; C2-C3-C4-O5 -172°; C3-C4-O5-C6 77°; C2-C3-O7-C8 83°; C3-O7-C8-C9 -9°,3.49

## C=C[C@@H](COC)O/C=C\c1ccc(C#N)cc1

conformer,shape,energy above the lowest (kJ/mol)
1,C1-C2-C3-C4 -124°; C2-C3-C4-O5 -170°; C3-C4-O5-C6 -175°; C2-C3-O7-C8 152°; C3-O7-C8-C9 178°,0.00
2,C1-C2-C3-C4 119°; C2-C3-C4-O5 54°; C3-C4-O5-C6 177°; C2-C3-O7-C8 70°; C3-O7-C8-C9 -175°,2.09
3,C1-C2-C3-C4 112°; C2-C3-C4-O5 -175°; C3-C4-O5-C6 -176°; C2-C3-O7-C8 154°; C3-O7-C8-C9 179°,2.59
4,C1-C2-C3-C4 -125°; C2-C3-C4-O5 -64°; C3-C4-O5-C6 179°; C2-C3-O7-C8 154°; C3-O7-C8-C9 169°,3.00
5,C1-C2-C3-C4 115°; C2-C3-C4-O5 -169°; C3-C4-O5-C6 -90°; C2-C3-O7-C8 73°; C3-O7-C8-C9 179°,4.46

## C=C[C@@H](Cc1ccccc1)O/C=C/C

conformer,shape,energy above the lowest (kJ/mol)
1,C1-C2-C3-C4 99°; C2-C3-C4-C5 -69°; C3-C4-C5-C6 99°; C2-C3-O11-C12 74°; C3-O11-C12-C13 -1°,0.00
2,C1-C2-C3-C4 -120°; C2-C3-C4-C5 -67°; C3-C4-C5-C6 100°; C2-C3-O11-C12 158°; C3-O11-C12-C13 -1°,1.46
3,C1-C2-C3-C4 121°; C2-C3-C4-C5 -173°; C3-C4-C5-C6 97°; C2-C3-O11-C12 73°; C3-O11-C12-C13 174°,3.26
4,C1-C2-C3-C4 110°; C2-C3-C4-C5 53°; C3-C4-C5-C6 -98°; C2-C3-O11-C12 159°; C3-O11-C12-C13 -1°,4.19
5,C1-C2-C3-C4 -123°; C2-C3-C4-C5 61°; C3-C4-C5-C6 83°; C2-C3-O11-C12 159°; C3-O11-C12-C13 -1°,4.78